Conformers (calculated, gas phase, atoms numbered as in the SMILES, hydrogens last, ±0.1 kcal/mol)

CC(=O)N[C@H](O)ONC[C@@H](CC(=O)O)OC(=O)n1ncnn1

{"conformer": "1", "shape": "C1-C2-N4-C5 173°; C2-N4-C5-O6 -58°; N4-C5-O6-H28 69°; N4-C5-O7-N8 -175°; C5-O7-N8-C9 -130°; hydrogen bond O6-H···O3 2.19 Å", "delta_e_kcal_per_mol": 0.00}
{"conformer": "2", "shape": "C1-C2-N4-C5 -176°; C2-N4-C5-O6 -180°; N4-C5-O6-H28 179°; N4-C5-O7-N8 -117°; C5-O7-N8-C9 -149°", "delta_e_kcal_per_mol": 1.40}
{"conformer": "3", "shape": "C1-C2-N4-C5 -5°; C2-N4-C5-O6 -126°; N4-C5-O6-H28 169°; N4-C5-O7-N8 -69°; C5-O7-N8-C9 -156°; hydrogen bond O6-H···N19 2.14 Å", "delta_e_kcal_per_mol": 1.68}
{"conformer": "4", "shape": "C1-C2-N4-C5 171°; C2-N4-C5-O6 -156°; N4-C5-O6-H28 -79°; N4-C5-O7-N8 -166°; C5-O7-N8-C9 -110°; hydrogen bond O6-H···O13 1.90 Å", "delta_e_kcal_per_mol": 2.45}
{"conformer": "5", "shape": "C1-C2-N4-C5 22°; C2-N4-C5-O6 -145°; N4-C5-O6-H28 -159°; N4-C5-O7-N8 -75°; C5-O7-N8-C9 169°; hydrogen bond N4-H···O13 2.01 Å; hydrogen bond O14-H···O3 1.83 Å", "delta_e_kcal_per_mol": 4.53}

O[C@H]1C[C@H](S)CC[C@@H]1C(F)(F)F

{"conformer": "1", "shape": "H13-O1-C2-C3 180°; C3-C4-S5-H18 61°; C7-C8-C9-F10 58°; O1 on C2 equatorial; S5 on C4 axial; C9 on C8 equatorial", "delta_e_kcal_per_mol": 0.00}
{"conformer": "2", "shape": "H13-O1-C2-C3 58°; C3-C4-S5-H18 -63°; C7-C8-C9-F10 57°; O1 on C2 axial; S5 on C4 equatorial; C9 on C8 axial", "delta_e_kcal_per_mol": 0.63}
{"conformer": "3", "shape": "H13-O1-C2-C3 59°; C3-C4-S5-H18 177°; C7-C8-C9-F10 -64°; O1 on C2 axial; S5 on C4 equatorial; C9 on C8 axial", "delta_e_kcal_per_mol": 1.16}
{"conformer": "4", "shape": "H13-O1-C2-C3 66°; C3-C4-S5-H18 175°; C7-C8-C9-F10 168°; O1 on C2 equatorial; S5 on C4 axial; C9 on C8 equatorial", "delta_e_kcal_per_mol": 1.93}
{"conformer": "5", "shape": "H13-O1-C2-C3 62°; C3-C4-S5-H18 -65°; C7-C8-C9-F10 168°; O1 on C2 equatorial; S5 on C4 axial; C9 on C8 equatorial", "delta_e_kcal_per_mol": 2.02}

O[C@H]1C[C@@H](S)CC[C@H]1C(F)(F)F

{"conformer": "1", "shape": "H13-O1-C2-C3 178°; C3-C4-S5-H18 47°; C7-C8-C9-F10 61°; O1 on C2 axial; S5 on C4 axial; C9 on C8 equatorial", "delta_e_kcal_per_mol": 0.00}
{"conformer": "2", "shape": "H13-O1-C2-C3 -46°; C3-C4-S5-H18 -54°; C7-C8-C9-F10 -68°; O1 on C2 axial; S5 on C4 axial; C9 on C8 equatorial", "delta_e_kcal_per_mol": 0.17}
{"conformer": "3", "shape": "H13-O1-C2-C3 -174°; C3-C4-S5-H18 -155°; C7-C8-C9-F10 -59°; O1 on C2 axial; S5 on C4 axial; C9 on C8 equatorial", "delta_e_kcal_per_mol": 0.93}
{"conformer": "4", "shape": "H13-O1-C2-C3 57°; C3-C4-S5-H18 59°; C7-C8-C9-F10 -69°; O1 on C2 axial; S5 on C4 axial; C9 on C8 equatorial", "delta_e_kcal_per_mol": 1.07}
{"conformer": "5", "shape": "H13-O1-C2-C3 -69°; C3-C4-S5-H18 63°; C7-C8-C9-F10 -176°; O1 on C2 equatorial; S5 on C4 equatorial; C9 on C8 axial", "delta_e_kcal_per_mol": 1.69}